## Geometry and vibrations of C[C@H](OC#Cc1nnno1)c1cncnn1, C8H6N6O2 (calculated, gas phase, Å, at the energy minimum)

Frequencies (harmonic, cm-1): 16, 22, 31, 39, 97, 112, 140, 172, 253, 275, 307, 343, 378, 393, 448, 472, 516, 537, 576, 641, 681, 687, 713, 748, 788, 820, 877, 936, 976, 1007, 1016, 1030, 1048, 1066, 1077, 1104, 1126, 1144, 1194, 1210, 1298, 1348, 1367, 1378, 1413, 1420, 1430, 1448, 1500, 1502, 1563, 1601, 1612, 2356, 3049, 3087, 3139, 3145, 3204, 3214
Zero-point energy: 389.3 kJ/mol
Entropy at 298.15 K (vibrations below 60 cm^-1 counted as 60): 498.4 J/(mol K)
Rotational constants (GHz): 2.395, 0.170, 0.163

22
C[C@H](OC#Cc1nnno1)c1cncnn1 C8H6N6O2
C 0.617 -0.822 1.809
N 0.693 -0.075 4.045
C -1.895 1.275 -3.336
H 1.426 -0.206 -1.483
N -3.052 2.226 -4.896
C 1.193 -1.291 4.288
C 1.639 -0.344 -0.425
H -0.145 -1.504 -0.053
N -2.314 1.353 -5.397
N 1.111 -2.011 2.130
N -1.548 0.708 -4.456
O -0.556 0.505 0.245
C -0.990 0.744 -0.944
H 1.451 -1.528 5.310
H 2.125 0.549 -0.033
H 2.309 -1.193 -0.308
O -2.815 2.223 -3.494
C 0.366 -0.626 0.342
H -0.015 1.126 2.522
N 1.409 -2.258 3.403
C 0.400 0.161 2.777
C -1.410 0.988 -2.047